# Reaction energies (calculated, gas phase, 298.15 K, machine-learned potential, ±3 kJ/mol)

| reaction | type | ΔH (kJ/mol) | ΔG (kJ/mol) |
| --- | --- | --- | --- |
| COC(=O)C1CCC(=O)C(C(C)=NO)C1 + O -> COC(=O)C1CCC(=O)C(C(C)=O)C1 + NO | reverse of the oxime formation | 43 | 37 |
| COC(=O)C1CCC(O)(OC)C(C(C)=O)C1 -> COC(=O)C1CCC(=O)C(C(C)=O)C1 + CO | reverse of the addition of methanol to the carbonyl group | 56 | -1 |
| COC(=O)C1CCC(O)C(C(C)=O)C1 -> COC(=O)C1CCC(=O)C(C(C)=O)C1 + [H][H] | reverse of the hydrogenation of the C=O bond | 75 | 36 |
| COC(=O)C1CCC(=O)C(C(C)(O)C#N)C1 -> COC(=O)C1CCC(=O)C(C(C)=O)C1 + C#N | reverse of the addition of hydrogen cyanide to the carbonyl group | 55 | 3 |
| CC + CCC1CC(C(=O)OC)CCC1=O -> COC(=O)C1CCC(=O)C(C(C)C)C1 + C | reverse of the exchange of groups with methane | -14 | -8 |
| COC(=O)C1CCC(O)C(C(C)C)C1 -> COC(=O)C1CCC(=O)C(C(C)C)C1 + [H][H] | reverse of the hydrogenation of the C=O bond | 58 | 23 |
| COC(=O)C1CCC(O)(O)C(C(C)C)C1 -> COC(=O)C1CCC(=O)C(C(C)C)C1 + O | reverse of the hydration of the carbonyl group | 18 | -32 |
| COC(=O)C1CCC(=NO)C(C(C)C)C1 + O -> COC(=O)C1CCC(=O)C(C(C)C)C1 + NO | reverse of the oxime formation | 45 | 39 |
| COC(=O)C1CCC(=O)C(C)C1 + FC(F)F -> COC(=O)C1CCC(=O)C(C(F)(F)F)C1 + C | reverse of the exchange of groups with methane | -21 | -12 |
| COC(=O)C1CCC(O)C(C(F)(F)F)C1 -> COC(=O)C1CCC(=O)C(C(F)(F)F)C1 + [H][H] | reverse of the hydrogenation of the C=O bond | 73 | 37 |
| COC(=O)C1CCC(O)(C#N)C(C(F)(F)F)C1 -> COC(=O)C1CCC(=O)C(C(F)(F)F)C1 + C#N | reverse of the addition of hydrogen cyanide to the carbonyl group | 50 | 1 |
| COC(=O)C1CC(Cl)C(=O)C(C(F)(F)F)C1 + Cl -> COC(=O)C1CCC(=O)C(C(F)(F)F)C1 + ClCl | reverse of the chlorination of a saturated carbon | 116 | 114 |
| COC(=O)C1CCC(O)C(C(N)=O)C1 -> COC(=O)C1CCC(=O)C(C(N)=O)C1 + [H][H] | reverse of the hydrogenation of the C=O bond | 69 | 34 |
| CN=C1CCC(C(=O)OC)CC1C(N)=O + O -> COC(=O)C1CCC(=O)C(C(N)=O)C1 + CN | reverse of the imine formation with methylamine | 2 | -2 |
| COC(=O)C1CCC(O)(OC)C(C(N)=O)C1 -> COC(=O)C1CCC(=O)C(C(N)=O)C1 + CO | reverse of the addition of methanol to the carbonyl group | 54 | 0 |
| CO + NC(=O)C1CC(C(=O)O)CCC1=O -> COC(=O)C1CCC(=O)C(C(N)=O)C1 + O | reverse of the hydrolysis of the C(=O)-O bond | -23 | -13 |
| CN=C1CCC(C(=O)OC)CC1C + O -> COC(=O)C1CCC(=O)C(C)C1 + CN | reverse of the imine formation with methylamine | 0 | -5 |
| COC(=O)C1CCC(O)(C#N)C(C)C1 -> COC(=O)C1CCC(=O)C(C)C1 + C#N | reverse of the addition of hydrogen cyanide to the carbonyl group | 51 | 3 |
| COC(=O)C1CCC(O)(O)C(C)C1 -> COC(=O)C1CCC(=O)C(C)C1 + O | reverse of the hydration of the carbonyl group | 28 | -21 |
| COC(=O)C1CCC(O)(OC)C(C)C1 -> COC(=O)C1CCC(=O)C(C)C1 + CO | reverse of the addition of methanol to the carbonyl group | 42 | -15 |
| CN=C1CCC(C(=O)OC)CC1C=O + O -> COC(=O)C1CCC(=O)C(C=O)C1 + CN | reverse of the imine formation with methylamine | 6 | 1 |
| COC(=O)C1CCC(=O)C(CO)C1 -> COC(=O)C1CCC(=O)C(C=O)C1 + [H][H] | reverse of the hydrogenation of the C=O bond | 88 | 48 |
| CO + O=CC1CC(C(=O)O)CCC1=O -> COC(=O)C1CCC(=O)C(C=O)C1 + O | reverse of the hydrolysis of the C(=O)-O bond | -20 | -15 |
| O=CC1CC(C(=O)OCCl)CCC1=O + Cl -> COC(=O)C1CCC(=O)C(C=O)C1 + ClCl | reverse of the chlorination of a saturated carbon | 122 | 116 |
| COC(=O)C1CCC(O)(O)C(CN)C1 -> COC(=O)C1CCC(=O)C(CN)C1 + O | reverse of the hydration of the carbonyl group | 41 | -10 |
| COC(=O)C1CCC(=NO)C(CN)C1 + O -> COC(=O)C1CCC(=O)C(CN)C1 + NO | reverse of the oxime formation | 42 | 34 |
| CC1CCC(=O)C(CN)C1 + COC=O -> COC(=O)C1CCC(=O)C(CN)C1 + C | reverse of the exchange of groups with methane | -34 | -26 |
| COC(=O)C1CCC(=O)C(C(N)Cl)C1 + Cl -> COC(=O)C1CCC(=O)C(CN)C1 + ClCl | reverse of the chlorination of a saturated carbon | 143 | 138 |
| CC1CCC(=O)C(CO)C1 + COC=O -> COC(=O)C1CCC(=O)C(CO)C1 + C | reverse of the exchange of groups with methane | -35 | -25 |
| CO + O=C(O)C1CCC(=O)C(CO)C1 -> COC(=O)C1CCC(=O)C(CO)C1 + O | reverse of the hydrolysis of the C(=O)-O bond | -21 | -16 |
| COC(=O)C1CCC(O)(C#N)C(CO)C1 -> COC(=O)C1CCC(=O)C(CO)C1 + C#N | reverse of the addition of hydrogen cyanide to the carbonyl group | 57 | 9 |
| COC(=O)C1CCC(=NO)C(CO)C1 + O -> COC(=O)C1CCC(=O)C(CO)C1 + NO | reverse of the oxime formation | 43 | 38 |
| COC(=O)C1CCC(O)(OC)C(Cc2ccccc2)C1 -> COC(=O)C1CCC(=O)C(Cc2ccccc2)C1 + CO | reverse of the addition of methanol to the carbonyl group | 39 | -16 |
| CN=C1CCC(C(=O)OC)CC1Cc1ccccc1 + O -> COC(=O)C1CCC(=O)C(Cc2ccccc2)C1 + CN | reverse of the imine formation with methylamine | -1 | -4 |
| COC(=O)C1CCC(=O)C(C)C1 + Cc1ccccc1 -> COC(=O)C1CCC(=O)C(Cc2ccccc2)C1 + C | reverse of the exchange of groups with methane | -15 | 0 |
| COC(=O)C1CC(Cl)C(=O)C(Cc2ccccc2)C1 + Cl -> COC(=O)C1CCC(=O)C(Cc2ccccc2)C1 + ClCl | reverse of the chlorination of a saturated carbon | 119 | 117 |
| CO + NC1CC(C(=O)O)CCC1=O -> COC(=O)C1CCC(=O)C(N)C1 + O | reverse of the hydrolysis of the C(=O)-O bond | -21 | -14 |
| CN=C1CCC(C(=O)OC)CC1N + O -> COC(=O)C1CCC(=O)C(N)C1 + CN | reverse of the imine formation with methylamine | -1 | -5 |
| COC(=O)C1CCC(O)C(N)C1 -> COC(=O)C1CCC(=O)C(N)C1 + [H][H] | reverse of the hydrogenation of the C=O bond | 72 | 33 |
| COC(=O)C1CCC(O)(C#N)C(N)C1 -> COC(=O)C1CCC(=O)C(N)C1 + C#N | reverse of the addition of hydrogen cyanide to the carbonyl group | 66 | 17 |
| COC(=O)C1CCC(O)C(NC(C)=O)C1 -> COC(=O)C1CCC(=O)C(NC(C)=O)C1 + [H][H] | reverse of the hydrogenation of the C=O bond | 62 | 25 |
| COC(=O)C1CCC(O)(OC)C(NC(C)=O)C1 -> COC(=O)C1CCC(=O)C(NC(C)=O)C1 + CO | reverse of the addition of methanol to the carbonyl group | 47 | -9 |
| COC(=O)C1CCC(O)(O)C(NC(C)=O)C1 -> COC(=O)C1CCC(=O)C(NC(C)=O)C1 + O | reverse of the hydration of the carbonyl group | 28 | -21 |
| CC(=O)NC1CC(C(=O)O)CCC1=O + CO -> COC(=O)C1CCC(=O)C(NC(C)=O)C1 + O | reverse of the hydrolysis of the C(=O)-O bond | -23 | -17 |
| CO + O=C1CCC(C(=O)O)CC1O -> COC(=O)C1CCC(=O)C(O)C1 + O | reverse of the hydrolysis of the C(=O)-O bond | -22 | -17 |
| COC(=O)C1CCC(=O)C(O)C1Cl + Cl -> COC(=O)C1CCC(=O)C(O)C1 + ClCl | reverse of the chlorination of a saturated carbon | 121 | 118 |
| CN=C1CCC(C(=O)OC)CC1O + O -> COC(=O)C1CCC(=O)C(O)C1 + CN | reverse of the imine formation with methylamine | 7 | 4 |
| O=C1CCC(C(=O)OCCl)CC1O + Cl -> COC(=O)C1CCC(=O)C(O)C1 + ClCl | reverse of the chlorination of a saturated carbon | 109 | 108 |